Enthalpies of isomers of C4H10BN3O2, computed (gas phase, 298.15 K, ±1.9 kJ/mol):

isomer,relative enthalpy (kJ/mol)
N#C[C@](N)(CN)CB(O)O,0.0
N#C[C@](N)(CCN)B(O)O,26.7